Snake of single atoms of C and H, C8H4, computed:

Start (Å):
H (-0.05, -0.08, 0.07); C (0.47, 0.73, -0.08); C (1.27, 1.28, 0.03); C (2.03, 0.65, 0.03); C (2.46, -0.15, 0.02); C (3.08, -1.00, 0.03); C (3.89, -1.26, -0.00); H (4.58, -0.63, -0.13); H (5.06, 0.25, -0.03); C (5.63, 0.99, 0.13); H (6.55, 1.16, 0.12); C (7.03, 0.34, 0.03)

Relaxed: C6H2 and C2H2
Energy released: 1330 kcal/mol, ±2%

---

Snake of single atoms of H, O and S, H4S4O4:

Start (Å):
S (-0.13, 0.05, -0.00); O (0.73, 1.25, 0.03); H (1.91, 1.89, 0.01); S (3.00, 1.03, -0.05); O (3.64, -0.23, -0.06); H (4.50, -1.27, 0.10); S (5.60, -1.88, 0.06); O (6.68, -0.91, -0.13); H (7.45, 0.35, -0.12); S (8.18, 1.56, -0.01); O (9.39, 1.75, 0.01); H (10.32, 0.65, -0.01)

Relaxed: H2SO, 2 HSO and SO
Energy released: 322 kcal/mol, ±2%

Heated to 2200 K, 1.5 ps at each temperature: H2SO, SO2, HSO and HS

---

Spiral of single atoms of Br and K, K14Br14:

Start (Å):
K -2.94 -0.07 0.03
Br -2.23 -2.88 0.01
K 0.24 -4.25 0.07
Br 3.13 -3.59 -0.02
K 5.06 -1.66 -0.01
Br 5.65 1.19 -0.09
K 4.68 3.73 -0.12
Br 2.79 5.87 0.08
K 0.04 6.84 -0.02
Br -2.66 6.68 -0.02
K -5.29 5.41 0.01
Br -7.17 3.38 0.08
K -8.13 0.56 -0.06
Br -8.33 -2.25 -0.03
K -7.49 -5.04 0.06
Br -5.57 -7.37 0.06
K -3.07 -8.85 -0.05
Br -0.40 -9.58 -0.00
K 2.36 -9.66 -0.05
Br 5.13 -8.83 0.09
K 7.52 -7.12 -0.00
Br 9.43 -4.96 -0.04
K 10.62 -2.41 0.01
Br 11.04 0.40 -0.03
K 11.00 3.31 -0.06
Br 9.80 5.98 0.03
K 8.26 8.37 -0.04
Br 6.26 10.52 -0.00

Relaxed: K14Br14
Energy released: 814 kJ/mol, ±2%

Relaxed positions (Å):
K (0.65, 0.15, 0.22); Br (1.31, -2.68, -1.05); K (0.83, -5.70, -2.11); Br (3.92, -6.42, -1.64); K (4.38, -3.52, -0.60); Br (3.12, 1.32, 1.84); K (2.19, 4.25, 1.01); Br (1.19, 7.12, 0.32); K (0.03, 9.79, -1.21); Br (-2.80, 8.58, -1.20); K (-1.61, 5.95, -0.44); Br (-0.82, 3.03, 0.69); K (-2.00, 1.64, 3.14); Br (-0.81, -1.07, 2.77); K (0.40, -3.80, 1.84); Br (-0.05, -6.71, 0.82); K (-0.28, -9.57, -0.39); Br (0.35, -8.60, -3.26); K (3.29, -9.32, -2.59); Br (2.67, -10.26, 0.30); K (3.08, -7.30, 1.33); Br (3.48, -4.28, 2.44); K (4.45, -1.34, 2.87); Br (6.29, -1.24, 0.37); K (5.54, 1.69, -0.24); Br (4.50, 4.45, -1.08); K (3.71, 7.46, -1.63); Br (2.70, 10.11, -2.66)